Distorted molecules: calculated positions (Å) and forces (kJ/mol/Å, ±0.9); atoms in the order of the SMILES, hydrogens last

**C=C[C@H](Br)OC(=O)Cc1ccncc1**

Energy above the relaxed shape: 507.8 kJ/mol

atom,x (Å),y (Å),z (Å),Fx (kJ/mol/Å),Fy (kJ/mol/Å),Fz (kJ/mol/Å)
C1,-0.749,-1.389,2.445,780.0,-376.3,-720.8
C2,0.187,-2.544,2.018,-264.3,795.5,-228.3
C3,1.113,-2.365,0.671,122.5,504.3,863.4
Br4,3.074,-2.689,1.482,-136.3,-13.6,-74.7
O5,1.210,-0.973,0.290,-162.0,-202.1,106.6
C6,1.334,-0.832,-1.020,113.4,27.6,-217.7
O7,1.694,-1.752,-1.727,-65.3,83.7,3.0
C8,1.201,0.663,-1.468,364.1,-227.7,708.7
C9,-0.015,1.280,-1.030,-131.0,-142.7,-413.4
C10,-0.126,1.968,0.082,-69.4,286.8,734.5
C11,-1.358,2.541,0.560,89.6,-372.1,-702.2
N12,-2.378,2.375,-0.342,-170.1,179.9,228.3
C13,-2.345,1.782,-1.520,885.1,-169.4,351.0
C14,-1.111,1.073,-1.928,-160.7,345.9,286.9
H15,-0.739,-0.493,1.814,21.4,-40.4,29.8
H16,-1.374,-1.416,3.164,-382.2,-69.3,485.9
H17,0.158,-3.459,2.448,11.3,-250.9,126.2
H18,0.981,-3.052,0.010,-60.7,-359.9,-437.0
H19,1.522,0.717,-2.373,87.8,28.8,-589.7
H20,2.212,1.030,-0.922,-225.8,-16.9,-59.8
H21,0.591,2.058,1.003,-16.6,-49.1,-248.0
H22,-1.402,2.910,1.509,-87.8,125.6,201.4
H23,-3.093,1.690,-2.100,-553.6,-6.6,-348.9
H24,-0.974,0.714,-2.906,10.5,-81.2,-84.8

Bond to hydrogen, length, relaxed length, force on H away from its neighbour:
C1–H15 1.096 1.080 -50.0
C1–H16 0.953 1.079 619.2
C2–H17 1.011 1.081 280.3
C3–H18 0.962 1.086 565.3
C8–H19 0.962 1.087 585.8
C8–H20 1.206 1.090 -221.5
C10–H21 1.171 1.081 -209.1
C11–H22 1.019 1.083 236.8
C13–H23 0.951 1.083 648.9
C14–H24 1.051 1.081 108.0

**COc1ccc(C[C@H](CO)P(C)C)cc1**

Energy above the relaxed shape: 278.0 kJ/mol

atom,x (Å),y (Å),z (Å),Fx (kJ/mol/Å),Fy (kJ/mol/Å),Fz (kJ/mol/Å)
C1,0.400,-4.309,-3.472,9.8,4.7,-20.5
O2,-0.251,-4.224,-2.220,22.0,55.8,-33.2
C3,-0.412,-2.979,-1.695,-282.2,-563.4,451.9
C4,-0.137,-1.800,-2.020,668.9,8.0,-1309.1
C5,-0.207,-0.584,-1.668,-157.2,537.6,405.2
C6,-0.835,-0.507,-0.432,-35.4,111.4,91.8
C7,-1.021,0.818,0.256,-6.8,-2.6,14.9
C8,0.186,1.211,1.126,-0.2,-0.2,-2.7
C9,0.455,0.178,2.219,-1.8,-0.1,1.6
O10,-0.675,-0.046,3.049,0.5,1.2,-1.0
P11,-0.072,2.872,1.915,0.3,-0.1,-0.2
C12,1.672,3.298,2.308,-0.1,3.0,0.6
C13,-0.280,3.931,0.430,-0.7,0.3,-0.2
C14,-1.255,-1.701,0.165,-9.4,4.2,18.5
C15,-1.048,-2.921,-0.454,-54.6,-101.2,87.0
H16,-0.170,-3.796,-4.249,5.3,-1.3,1.6
H17,1.406,-3.889,-3.424,-3.1,-1.5,-3.5
H18,0.460,-5.366,-3.707,-2.3,-2.0,3.7
H19,0.495,-1.819,-3.273,-153.9,-5.9,304.1
H20,0.121,0.326,-2.157,8.3,-48.1,-26.0
H21,-1.181,1.588,-0.499,-0.6,0.2,-1.9
H22,-1.913,0.785,0.883,-1.8,3.4,2.5
H23,1.078,1.267,0.489,0.6,0.3,0.4
H24,0.689,-0.785,1.770,-0.4,-1.0,0.0
H25,1.319,0.482,2.818,0.7,0.6,0.8
H26,-0.964,0.808,3.385,0.8,-0.7,-0.1
H27,1.718,4.338,2.632,-0.3,-2.6,-0.8
H28,2.325,3.167,1.444,-0.1,0.3,0.1
H29,2.037,2.681,3.127,0.6,-0.9,0.5
H30,-0.150,4.971,0.727,-0.4,0.0,0.3
H31,-1.281,3.826,0.017,0.5,-0.3,0.3
H32,0.455,3.692,-0.341,0.1,0.0,-0.3
H33,-1.738,-1.665,1.134,2.0,0.3,-4.2
H34,-1.371,-3.846,0.005,-9.3,0.4,18.0

Bond to hydrogen, length, relaxed length, force on H away from its neighbour:
C1–H16 1.092 1.092 -4.5
C1–H17 1.091 1.091 -3.6
C1–H18 1.084 1.084 1.0
C4–H19 1.403 1.080 -340.7
C5–H20 1.084 1.084 -26.1
C7–H21 1.090 1.090 1.5
C7–H22 1.091 1.091 2.8
C8–H23 1.098 1.098 0.3
C9–H24 1.088 1.088 0.8
C9–H25 1.094 1.094 1.2
O10–H26 0.962 0.962 -0.9
C12–H27 1.090 1.090 -2.7
C12–H28 1.091 1.091 -0.2
C12–H29 1.088 1.088 1.1
C13–H30 1.089 1.089 0.0
C13–H31 1.088 1.088 -0.5
C13–H32 1.092 1.092 0.3
C14–H33 1.083 1.083 -4.6
C15–H34 1.082 1.082 10.1

**CC#CCC(=O)/C=C(\O)[SiH3]**

Energy above the relaxed shape: 215.7 kJ/mol

atom,x (Å),y (Å),z (Å),Fx (kJ/mol/Å),Fy (kJ/mol/Å),Fz (kJ/mol/Å)
C1,-2.731,1.830,-1.866,265.6,139.8,-31.0
C2,-1.629,0.861,-1.920,-936.1,827.7,15.8
C3,-0.797,0.127,-1.960,1025.0,-857.5,-8.9
C4,0.346,-0.824,-1.945,114.3,59.9,-265.8
C5,1.264,-0.908,-0.777,-833.1,282.2,316.7
O6,2.343,-1.274,-0.763,823.5,-284.4,-187.6
C7,0.665,-0.603,0.539,-540.8,232.7,-260.5
C8,1.293,-0.590,1.670,344.5,-133.4,284.9
O9,2.600,-1.029,1.697,-15.6,-2.7,-210.1
Si10,0.656,-0.185,3.403,24.2,302.8,-182.2
H11,-3.601,1.463,-2.219,-270.5,-158.6,-111.4
H12,-2.566,2.740,-2.485,35.0,-56.9,51.5
H13,-2.907,2.125,-0.868,-5.5,44.8,107.2
H14,0.024,-1.827,-2.127,-60.2,-79.0,17.1
H15,1.071,-0.723,-2.829,-113.7,43.6,85.2
H16,-0.418,-0.121,0.582,219.3,-127.1,-35.6
H17,2.799,-1.219,0.634,-32.1,35.7,274.1
H18,0.621,-1.226,4.286,2.4,-191.9,139.0
H19,1.461,0.979,3.925,-7.0,-61.1,-7.9
H20,-0.658,0.415,3.163,-38.9,-16.4,9.8

Bond to hydrogen, length, relaxed length, force on H away from its neighbour:
C1–H11 1.008 1.089 330.2
C1–H12 1.113 1.087 -70.0
C1–H13 1.055 1.089 114.8
C4–H14 1.069 1.093 89.3
C4–H15 1.148 1.090 -133.6
C7–H16 1.186 1.078 -253.2
O9–H17 1.098 0.988 -277.4
Si10–H18 1.366 1.473 236.1
Si10–H19 1.508 1.473 -53.6
Si10–H20 1.464 1.473 26.6

**O=C(CC(=O)c1ccco1)B(O)O**

Energy above the relaxed shape: 258.9 kJ/mol

atom,x (Å),y (Å),z (Å),Fx (kJ/mol/Å),Fy (kJ/mol/Å),Fz (kJ/mol/Å)
O1,-0.474,-2.136,1.533,-383.5,-523.2,-13.6
C2,0.357,-1.350,1.620,2.5,698.2,-109.2
C3,-0.178,0.170,1.468,254.1,-343.3,-591.5
C4,0.403,0.804,0.134,402.8,22.4,546.3
O5,1.593,1.221,0.140,-139.5,-92.3,-12.0
C6,-0.415,1.001,-0.890,-487.6,120.5,-557.7
C7,-1.754,0.638,-1.118,183.4,71.7,-233.7
C8,-2.013,1.039,-2.558,-827.4,-369.6,400.1
C9,-0.970,1.622,-2.930,469.5,344.0,-350.0
O10,0.013,1.710,-2.062,108.6,-133.0,257.4
B11,1.841,-1.580,1.779,218.3,-253.2,106.2
O12,2.081,-2.871,2.219,-97.9,-74.9,-42.3
O13,2.840,-0.716,1.597,-54.5,99.1,-48.5
H14,-1.169,0.238,1.533,-377.8,-16.5,6.7
H15,0.241,0.645,2.179,287.9,363.7,478.0
H16,-2.377,0.062,-0.481,-36.1,-18.5,34.1
H17,-3.108,0.955,-3.016,293.7,13.2,72.2
H18,-0.697,2.084,-3.867,-29.6,1.4,-5.1
H19,1.269,-3.477,2.156,167.3,166.6,18.4
H20,2.511,0.132,1.173,45.9,-76.3,44.2

Bond to hydrogen, length, relaxed length, force on H away from its neighbour:
C3–H14 0.995 1.086 375.4
C3–H15 0.952 1.091 665.0
C7–H16 1.061 1.076 51.7
C8–H17 1.190 1.076 -299.0
C9–H18 1.080 1.074 -2.5
O12–H19 1.015 0.963 -234.4
O13–H20 1.004 0.969 -98.2